## Reaction thermochemistry (calculated, gas phase, 298.15 K, ±0.4 to 1.1 kcal/mol)

reaction	reaction enthalpy (kcal/mol)
C=CCC(=O)N(C)CS(C)=O + Br (hydrogen bromide) → CC(Br)CC(=O)N(C)CS(C)=O	-20.0
C=CCC(=O)N(C)CS(C)=O + [H][H] (hydrogen) → CCCC(=O)N(C)CS(C)=O	-29.7
C=CCC(=O)N(C)CS(C)=O + Cl (hydrogen chloride) → CC(Cl)CC(=O)N(C)CS(C)=O	-16.1
C=CCC(=O)N(C)CS(C)=O + ClCl (chlorine) → C=CC(Cl)C(=O)N(C)CS(C)=O + Cl (hydrogen chloride)	-25.5
C=CCC(=O)N(C)CS(C)=O + O (water) → CC(O)CC(=O)N(C)CS(C)=O	-15.0
C=CCC(=O)N(C)CS(C)=O + O (water) → C=CCC(=O)O + CNCS(C)=O	5.6
C=CCC(=O)N(C)CS(C)=O + C=CC=C (1,3-butadiene) → CN(CS(C)=O)C(=O)CC1CC=CCC1	-40.2
C=CCC(=O)N(C)CS(C)=O + O (water) → CN(CS(C)=O)C(=O)CCCO	-8.6
CCc1csc(CO)n1 + C (methane) → CC (ethane) + Cc1csc(CO)n1	2.6
CCc1csc(CO)n1 + ClCl (chlorine) → CCc1nc(CO)sc1Cl + Cl (hydrogen chloride)	-24.8
CCc1csc(CO)n1 + C (methane) → CCc1csc(C)n1 + CO (methanol)	4.9
CCc1csc(CO)n1 + ClCl (chlorine) → CC(Cl)c1csc(CO)n1 + Cl (hydrogen chloride)	-29.5
CCc1csc(CO)n1 + ClCl (chlorine) → CCc1csc(C(O)Cl)n1 + Cl (hydrogen chloride)	-32.2
CCc1csc(CO)n1 → CCc1csc(C=O)n1 + [H][H] (hydrogen)	16.6
CCc1csc(CO)n1 + O[N+](=O)[O-] (nitric acid) → CCc1nc(CO)sc1[N+](=O)[O-] + O (water)	-24.2
COC(=O)CC=COC(C)=O + O (water) → COC(=O)CCC(O)OC(C)=O	-20.1
COC(=O)CC=COC(C)=O + ClCl (chlorine) → COC(=O)CC=COC(=O)CCl + Cl (hydrogen chloride)	-22.1
COC(=O)CC=COC(C)=O + [H][H] (hydrogen) → COC(=O)CCCOC(C)=O	-30.2
COC(=O)CC=COC(C)=O + O (water) → CC(=O)O (acetic acid) + COC(=O)CC=CO	-1.0
COC(=O)CC=COC(C)=O + C (methane) → C=COC(C)=O (vinyl acetate) + CCC(=O)OC	3.5
COC(=O)CC=COC(C)=O + Br (hydrogen bromide) → COC(=O)CC(Br)COC(C)=O	-16.5
COC(=O)CC=COC(C)=O + O (water) → CC(=O)OC=CCC(=O)O + CO (methanol)	4.9
COC(=O)CC=COC(C)=O + O (water) → COC(=O)CC(O)COC(C)=O	-12.7
O=[N+]([O-])CC=Cc1cccc(Br)c1 + Cl (hydrogen chloride) → O=[N+]([O-])CC=Cc1cccc(Cl)c1 + Br (hydrogen bromide)	1.1
O=[N+]([O-])CC=Cc1cccc(Br)c1 + [H][H] (hydrogen) → O=[N+]([O-])CCCc1cccc(Br)c1	-29.1
O=[N+]([O-])CC=Cc1cccc(Br)c1 + ClCl (chlorine) → O=[N+]([O-])CC=Cc1ccc(Cl)c(Br)c1 + Cl (hydrogen chloride)	-27.1
O=[N+]([O-])CC=Cc1cccc(Br)c1 + O (water) → O=[N+]([O-])CCC(O)c1cccc(Br)c1	-10.2
O=[N+]([O-])CC=Cc1cccc(Br)c1 + Cl (hydrogen chloride) → O=[N+]([O-])CCC(Cl)c1cccc(Br)c1	-13.2
O=[N+]([O-])CC=Cc1cccc(Br)c1 + C=CC=C (1,3-butadiene) → O=[N+]([O-])CC1CC=CCC1c1cccc(Br)c1	-39.7
O=[N+]([O-])CC=Cc1cccc(Br)c1 + BrBr (bromine) → O=[N+]([O-])CC(Br)C(Br)c1cccc(Br)c1	-24.1
O=[N+]([O-])CC=Cc1cccc(Br)c1 + Cl (hydrogen chloride) → O=[N+]([O-])CC(Cl)Cc1cccc(Br)c1	-12.7
Fc1ccc(C2CN=NN2)cc1 + O[N+](=O)[O-] (nitric acid) → O=[N+]([O-])c1cc(C2CN=NN2)ccc1F + O (water)	-22.5
Fc1ccc(C2CN=NN2)cc1 + ClCl (chlorine) → Fc1ccc(C2CN=NN2)cc1Cl + Cl (hydrogen chloride)	-26.4
Fc1ccc(C2CN=NN2)cc1 + ClCl (chlorine) → Fc1ccc(C2(Cl)CN=NN2)cc1 + Cl (hydrogen chloride)	-31.4
Fc1ccc(C2CN=NN2)cc1 + ClCl (chlorine) → Fc1ccc(C2NN=NC2Cl)cc1 + Cl (hydrogen chloride)	-28.1
Fc1ccc(C2CN=NN2)cc1 + O[N+](=O)[O-] (nitric acid) → O=[N+]([O-])c1cc(F)ccc1C1CN=NN1 + O (water)	-26.1
Fc1ccc(C2CN=NN2)cc1 + ClCl (chlorine) → Fc1ccc(C2CN=NN2)c(Cl)c1 + Cl (hydrogen chloride)	-28.3
CC1(B(O)O)CC(Cl)C(C(=O)OCS(C)(=O)=O)CC1(S)S + O (water) → CC1(B(O)O)CC(Cl)C(C(=O)O)CC1(S)S + CS(=O)(=O)CO	2.5
CC1(B(O)O)CC(Cl)C(C(=O)OCS(C)(=O)=O)CC1(S)S + ClCl (chlorine) → CS(=O)(=O)COC(=O)C1CC(S)(S)C(CCl)(B(O)O)CC1Cl + Cl (hydrogen chloride)	-19.5
CC1(B(O)O)CC(Cl)C(C(=O)OCS(C)(=O)=O)CC1(S)S + O (water) → CC1(B(O)O)CC(O)C(C(=O)OCS(C)(=O)=O)CC1(S)S + Cl (hydrogen chloride)	2.1
CC1(B(O)O)CC(Cl)C(C(=O)OCS(C)(=O)=O)CC1(S)S → CC1(B(O)O)CC=C(C(=O)OCS(C)(=O)=O)CC1(S)S + Cl (hydrogen chloride)	16.5
CC1(B(O)O)CC(Cl)C(C(=O)OCS(C)(=O)=O)CC1(S)S + C (methane) → CC1CC(S)(S)C(C)(B(O)O)CC1Cl + CS(=O)(=O)COC=O	11.8
CC1(B(O)O)CC(Cl)C(C(=O)OCS(C)(=O)=O)CC1(S)S → CC1(B(O)O)C=CC(C(=O)OCS(C)(=O)=O)CC1(S)S + Cl (hydrogen chloride)	15.9
CC1(B(O)O)CC(Cl)C(C(=O)OCS(C)(=O)=O)CC1(S)S + ClCl (chlorine) → CC1(B(O)O)CC(Cl)C(C(=O)OCS(C)(=O)=O)C(Cl)C1(S)S + Cl (hydrogen chloride)	-20.3
ClC1=NNCC1 + [H][H] (hydrogen) → ClC1CCNN1	-17.3
ClC1=NNCC1 + ClCl (chlorine) → ClC1=NNCC1Cl + Cl (hydrogen chloride)	-27.4
ClC1=NNCC1 + ClCl (chlorine) → ClC1=NNC(Cl)C1 + Cl (hydrogen chloride)	-33.2
NC(=O)C(C=O)CCCO + NO (hydroxylamine) → NC(=O)C(C=NO)CCCO + O (water)	-13.4
NC(=O)C(C=O)CCCO + C (methane) → CCCCO (1-butanol) + NC(=O)CC=O	5.7
NC(=O)C(C=O)CCCO + ClCl (chlorine) → NC(=O)C(Cl)(C=O)CCCO + Cl (hydrogen chloride)	-25.8
NC(=O)C(C=O)CCCO + C#N (hydrogen cyanide) → N#CC(O)C(CCCO)C(N)=O	-17.4
NC(=O)C(C=O)CCCO + CO (methanol) → COC(O)C(CCCO)C(N)=O	-12.7
NC(=O)C(C=O)CCCO + C (methane) → CC(N)=O (acetamide) + O=CCCCCO	5.0
NC(=O)C(C=O)CCCO + ClCl (chlorine) → NC(=O)C(C=O)CC(Cl)CO + Cl (hydrogen chloride)	-32.0
NC(=O)C(C=O)CCCO → NC(=O)C(C=O)CCC=O + [H][H] (hydrogen)	16.8